Electron affinities of radicals (computed, gas phase, 298.15 K, ±0.6 kcal/mol)

radical	anion	electron affinity (kcal/mol)
[CH2]C(=O)Oc1ccc2ccc(CO)nc2c1	[CH2-]C(=O)Oc1ccc2ccc(CO)nc2c1	57.0
CC(=O)Oc1ccc2ccc(C[O])nc2c1	CC(=O)Oc1ccc2ccc(C[O-])nc2c1	54.1
C=CC(CCO)OC(=O)[CH]CC(C)=O	C=CC(CCO)OC(=O)[CH-]CC(C)=O	50.1
C=CC(CCO)OC(=O)C[CH]C(C)=O	C=CC(CCO)OC(=O)C[CH-]C(C)=O	50.8
[CH2]C(=O)CCC(=O)OC(C=C)CCO	C=CC(CCO)OC(=O)CCC([CH2-])=O	50.9
[NH]c1ccc(N2C=CCC2)cc1	[NH-]c1ccc(N2C=CCC2)cc1	33.7